# Electron affinities of radicals (computed, isolated molecules, 298.15 K, ±0.5 kcal/mol)

| radical | anion | electron affinity (kcal/mol) |
| --- | --- | --- |
| CP(C)[N]C(=O)O | CP(C)[N-]C(=O)O | 58.2 |
| CP(C)NC([O])=O | CP(C)NC(=O)[O-] | 83.7 |
| [O]CCc1cn[nH]n1 | [O-]CCc1cn[nH]n1 | 50.7 |
| OCCC1=N[N]N=C1 | OCCc1cn[n-]n1 | 83.9 |
| [NH]C=CC=CCCO | [NH-]C=CC=CCCO | 37.9 |
| NC=CC=CCC[O] | NC=CC=CCC[O-] | 52.0 |
| [C]#CCC(C)(C)CO | [C-]#CCC(C)(C)CO | 76.7 |
| C#CCC(C)(C)C[O] | C#CCC(C)(C)C[O-] | 49.5 |
| [C-]#[N+]CS([CH2])=O | [C-]#[N+]CS([CH2-])=O | 53.6 |